A relaxed molecule, calculated positions (Å). Atoms in the order of the SMILES, hydrogens last

# Cc1ccc(C(=N)CP(C)C)cc1

atom x y z
C1 -2.929 3.883 -0.226
C2 -1.946 2.787 0.076
C3 -1.895 1.632 -0.701
C4 -0.975 0.625 -0.435
C5 -0.058 0.759 0.608
C6 0.963 -0.286 0.889
N7 2.132 -0.033 1.350
C8 0.620 -1.722 0.610
P9 1.045 -2.232 -1.126
C10 0.625 -4.013 -0.966
C11 2.868 -2.336 -0.966
C12 -0.114 1.912 1.396
C13 -1.047 2.905 1.137
H14 -3.786 3.500 -0.774
H15 -3.286 4.352 0.689
H16 -2.465 4.659 -0.835
H17 -2.585 1.517 -1.527
H18 -0.948 -0.253 -1.066
H19 2.258 0.973 1.456
H20 -0.448 -1.897 0.747
H21 1.179 -2.351 1.305
H22 0.941 -4.539 -1.866
H23 -0.453 -4.131 -0.869
H24 1.114 -4.466 -0.101
H25 3.161 -2.981 -0.136
H26 3.286 -2.724 -1.893
H27 3.272 -1.341 -0.789
H28 0.558 2.018 2.239
H29 -1.084 3.781 1.772

Angles: C1–C2–C3 121°, C1–C2–C13 121°, C3–C2–C13 118°, C2–C3–C4 121°, C3–C4–C5 121°, C4–C5–C6 122°, C4–C5–C12 118°, C6–C5–C12 120°, C5–C6–N7 124°, C5–C6–C8 119°, N7–C6–C8 118°, C6–C8–P9 113°, C8–P9–C10 98°, C8–P9–C11 99°, C10–P9–C11 99°, C5–C12–C13 121°, C2–C13–C12 121°